# Geometry (computed, gas phase, Å, at the energy minimum)

33
C11H18O3S
H -1.099 1.208 -3.297
H -1.610 -0.050 -1.156
H -2.685 3.219 1.346
H -1.510 3.165 2.672
C 1.326 -2.672 1.110
C -0.788 1.543 -2.307
H -1.579 2.188 -1.914
H 1.722 -2.472 3.256
H 2.036 -3.422 0.759
C 1.053 -1.600 0.069
H -0.814 -0.970 0.925
H -0.566 -2.503 -1.011
C -0.609 0.323 -1.403
C 0.097 0.689 -0.076
H -0.378 -1.072 -3.018
H 1.008 -2.749 -1.758
H 0.500 2.835 -1.698
C -0.592 1.860 0.573
C 0.390 -2.019 -1.231
H 0.393 -3.180 1.365
C 0.164 -0.790 -2.113
H 2.932 -1.715 2.211
H 2.009 -1.116 -0.169
C 1.871 -1.928 2.327
O -1.533 1.493 1.446
H 1.128 -0.386 -2.432
C 0.190 -0.565 0.778
H 1.105 1.035 -0.310
S 0.954 -0.344 2.418
O -0.348 3.015 0.304
O 0.405 2.282 -2.481
C -2.215 2.579 2.087
H -2.956 2.118 2.728
SMILES: COC(=O)[C@@H]1[C@@H](CO)CC[C@@H]2CCS[C@H]21

33
C11H18O3S
H 1.112 4.060 -1.468
H 1.942 -2.670 -2.829
H -0.372 -2.339 -2.803
H -2.044 0.422 -1.219
H -2.871 -1.119 0.481
C -1.644 -0.591 -1.214
H -2.221 -1.171 -1.937
H -1.942 -0.678 3.092
H 1.325 3.964 0.289
H 0.506 -0.443 4.201
H -1.261 0.674 1.117
C 0.608 1.623 -0.632
C 1.735 3.662 -0.671
C 0.496 -0.470 0.742
C -0.963 -0.377 1.167
C 0.764 0.120 -0.644
H 2.758 4.002 -0.776
H -0.703 -1.871 2.689
O -0.436 2.223 -0.535
H -1.531 -2.224 0.225
H 0.775 -1.526 0.705
O 1.622 -1.797 -2.599
H -0.135 0.065 -2.591
C 0.096 0.038 3.317
C -0.182 -0.534 -1.678
H -0.305 1.009 3.599
H 1.790 -0.093 -0.937
C 0.313 -1.921 -2.060
S 1.441 0.299 2.099
C -0.967 -0.813 2.621
H 0.318 -2.589 -1.194
C -1.819 -1.169 0.193
O 1.795 2.234 -0.750
SMILES: COC(=O)[C@@H]1[C@@H](CO)CC[C@H]2CCS[C@@H]21

27
C9H16OS
C -0.758 -1.364 1.916
H -2.272 0.702 -0.398
C 1.213 1.515 -0.514
H 1.468 -2.306 0.226
S 2.189 2.795 0.167
H -2.337 -1.745 -1.133
H -1.370 1.167 1.047
C 0.065 -0.699 -0.413
C 0.841 -1.979 -0.624
C 2.837 3.524 -1.348
C -1.171 -0.932 0.509
C -1.961 0.371 0.595
H -1.552 -2.977 -0.151
C -2.055 -2.011 -0.113
H 2.024 3.793 -2.018
H 3.368 4.428 -1.058
C 1.011 0.346 0.101
H 3.525 2.845 -1.845
H -0.313 -0.399 -1.393
H 0.702 1.747 -1.444
O 0.816 -2.626 -1.643
H -0.204 -2.303 1.909
H 1.552 0.134 1.018
H -1.649 -1.515 2.526
H -0.147 -0.607 2.407
H -2.857 0.224 1.198
H -2.966 -2.128 0.474
SMILES: CS/C=C/[C@@H](C=O)C(C)(C)C

27
C9H16OS
H 1.913 2.103 -1.084
C -0.442 1.222 0.609
H -1.542 2.408 -0.851
H 1.320 0.112 0.079
H 1.838 -4.706 0.301
H -0.266 2.797 2.073
C 0.309 2.398 1.237
C 0.465 0.530 -0.462
H 0.463 3.211 0.527
S 0.857 -2.561 0.315
C -1.737 1.727 -0.022
H -2.325 2.260 0.727
H 0.140 -0.139 2.198
C -0.221 -0.559 -1.224
H -0.858 -0.252 -2.043
H -1.412 0.668 2.453
H 1.283 2.085 1.620
H -1.285 -0.661 1.296
C -0.075 -1.869 -0.997
H -0.593 -2.589 -1.620
C -0.768 0.208 1.702
C 1.004 1.574 -1.418
H 2.002 -3.950 -1.295
H 0.446 -4.659 -0.791
O 0.492 1.859 -2.474
H -2.340 0.900 -0.396
C 1.330 -4.119 -0.459
SMILES: CS/C=C\[C@@H](C=O)C(C)(C)C

26
C8H11ClFNOS3
S -1.377 -1.708 0.353
H -2.615 0.753 0.591
H -2.126 -2.669 -1.712
H 0.856 -1.382 1.205
S 2.122 -0.178 -1.571
H -0.447 3.232 0.447
C 0.319 -1.014 0.331
F -0.708 -3.877 -0.981
H 1.554 -2.418 -0.810
H -0.594 -0.859 -2.291
H 0.667 1.097 2.297
H -1.529 1.834 2.656
H 2.477 0.521 0.689
O -2.232 1.593 0.866
C -1.171 -2.597 -1.197
C 0.039 1.377 1.446
C 0.363 0.496 0.262
C -0.136 -1.788 -1.958
C 0.991 -1.502 -0.974
C 0.403 2.796 0.966
H -0.267 0.822 -0.570
N -1.331 1.184 1.903
Cl 0.446 -2.622 -3.412
C 1.790 0.830 -0.099
H 0.702 3.442 1.787
S 1.804 2.638 -0.224
SMILES: ON[C@@H]1CS[C@@H]2S[C@@H]3[C@@H](Cl)[C@@H](F)S[C@@H]3[C@H]21

26
C8H11ClFNOS3
C -0.787 -2.957 0.255
N 1.434 0.717 -1.948
F -2.021 -3.225 -0.320
H -2.122 -0.811 0.452
S -1.394 0.620 2.229
C -1.241 -0.782 1.100
H 0.320 -0.339 -3.061
C -0.724 1.769 0.947
H -0.283 -3.909 0.402
O 0.547 0.596 -3.070
H -1.922 -2.630 2.059
H -1.487 2.513 0.740
H 0.443 2.532 -1.489
S 0.795 2.653 1.455
H 2.381 1.138 0.409
H 2.486 2.789 -0.228
H 0.836 -0.359 0.914
H -1.218 0.862 -0.975
C -0.360 0.937 -0.306
S 0.210 -1.877 -0.813
C 1.803 2.006 0.092
C -0.034 -0.434 0.261
C -1.051 -2.207 1.568
C 0.809 1.626 -0.996
H 2.250 1.172 -2.344
Cl 0.331 -2.402 2.668
SMILES: ON[C@@H]1CS[C@@H]2S[C@@H]3[C@H](Cl)[C@@H](F)S[C@H]3[C@@H]21